Geometry of C/C=C/C(=O)CCC(C)=O, C8H12O2 (calculated, isolated molecules, Å, at the energy minimum)

Rotational constants (GHz): 3.264, 0.590, 0.569

22
C/C=C/C(=O)CCC(C)=O C8H12O2
C 3.92 -1.21 -0.25
C 2.58 -0.56 -0.20
C 1.45 -1.13 -0.64
C 0.12 -0.49 -0.58
O -0.86 -1.11 -0.96
C -0.02 0.92 -0.04
C -1.46 1.36 -0.05
C -2.30 0.56 0.93
C -3.73 0.32 0.55
O -1.82 0.15 1.97
H 4.62 -0.60 -0.82
H 3.86 -2.19 -0.70
H 4.33 -1.30 0.76
H 2.54 0.44 0.22
H 1.46 -2.12 -1.06
H 0.61 1.59 -0.63
H 0.37 0.93 0.98
H -1.54 2.41 0.25
H -1.89 1.27 -1.05
H -4.27 -0.12 1.39
H -4.21 1.25 0.24
H -3.75 -0.36 -0.30